Conformers, computed (gas phase, atoms numbered as in the SMILES, hydrogens last, ±0.1 kcal/mol)

**COOCC(=O)OCS**

conformer: shape | energy above the lowest (kcal/mol)
1: C1-O2-O3-C4 -136°; O2-O3-C4-C5 71°; O3-C4-C5-O6 12°; C4-C5-O7-C8 -176°; C5-O7-C8-S9 76° | 0.00
2: C1-O2-O3-C4 -136°; O2-O3-C4-C5 72°; O3-C4-C5-O6 8°; C4-C5-O7-C8 -180°; C5-O7-C8-S9 -78° | 0.18
3: C1-O2-O3-C4 -136°; O2-O3-C4-C5 71°; O3-C4-C5-O6 11°; C4-C5-O7-C8 -179°; C5-O7-C8-S9 -78° | 0.19
4: C1-O2-O3-C4 142°; O2-O3-C4-C5 -64°; O3-C4-C5-O6 150°; C4-C5-O7-C8 179°; C5-O7-C8-S9 -79° | 0.72
5: C1-O2-O3-C4 145°; O2-O3-C4-C5 -68°; O3-C4-C5-O6 160°; C4-C5-O7-C8 -177°; C5-O7-C8-S9 78° | 0.86

**COP(=O)(CC(=O)OCC(C)C)OC**

1: C1-O2-P3-O4 -54°; O2-P3-C5-C6 176°; P3-C5-C6-O7 66°; C5-C6-O8-C9 176°; C6-O8-C9-C10 -179° | 0.00
2: C1-O2-P3-O4 52°; O2-P3-C5-C6 75°; P3-C5-C6-O7 95°; C5-C6-O8-C9 174°; C6-O8-C9-C10 -165° | 0.25
3: C1-O2-P3-O4 22°; O2-P3-C5-C6 86°; P3-C5-C6-O7 125°; C5-C6-O8-C9 178°; C6-O8-C9-C10 179° | 0.70
4: C1-O2-P3-O4 46°; O2-P3-C5-C6 -31°; P3-C5-C6-O7 90°; C5-C6-O8-C9 177°; C6-O8-C9-C10 -176° | 0.72
5: C1-O2-P3-O4 41°; O2-P3-C5-C6 168°; P3-C5-C6-O7 -129°; C5-C6-O8-C9 -179°; C6-O8-C9-C10 80° | 1.20

**COc1ccc(CC(=O)OCC(C)=O)cc1**

1: C1-O2-C3-C4 180°; C5-C6-C7-C8 94°; C6-C7-C8-O9 100°; C7-C8-O10-C11 174°; C8-O10-C11-C12 -85° | 0.00
2: C1-O2-C3-C4 180°; C5-C6-C7-C8 76°; C6-C7-C8-O9 -95°; C7-C8-O10-C11 -174°; C8-O10-C11-C12 83° | 0.04
3: C1-O2-C3-C4 1°; C5-C6-C7-C8 -79°; C6-C7-C8-O9 98°; C7-C8-O10-C11 -179°; C8-O10-C11-C12 73° | 1.06
4: C1-O2-C3-C4 180°; C5-C6-C7-C8 -65°; C6-C7-C8-O9 14°; C7-C8-O10-C11 -171°; C8-O10-C11-C12 70° | 1.26
5: C1-O2-C3-C4 178°; C5-C6-C7-C8 -110°; C6-C7-C8-O9 -17°; C7-C8-O10-C11 172°; C8-O10-C11-C12 -69° | 1.28